Calculated geometry (gas phase, Å, at the energy minimum)

19
C5H9NO4
H -1.353 -1.387 -0.094
C -0.266 -1.391 -0.150
H 1.009 -0.407 -3.814
H -0.360 0.695 -3.593
H -1.390 1.989 3.159
C 0.338 -0.828 1.110
C -0.065 -0.349 -3.659
H -0.597 -0.850 -4.459
O 0.919 0.351 -1.330
H -0.358 2.785 2.162
C 0.156 -0.578 -1.350
H 1.307 1.123 2.438
H 0.200 0.260 3.522
O -0.431 -1.044 -2.460
O 1.299 -1.291 1.669
O -0.327 0.255 1.521
N -0.418 2.145 2.940
C 0.264 0.935 2.673
H 0.074 -2.415 -0.284
SMILES: COC(=O)CC(=O)OCN

29
C11H14N2O2
N 1.093 -1.540 2.667
C 0.606 -0.484 2.137
O 1.255 -1.358 4.044
C -0.208 -0.424 -2.044
H -0.616 3.490 -0.732
H 0.220 4.192 0.641
C 0.382 -1.618 -0.049
H -1.683 1.335 2.150
H -2.254 2.211 0.734
C 0.183 -2.898 -2.134
C -0.260 0.748 -1.312
H -0.414 -0.419 -3.105
C -0.100 2.075 0.840
H -0.165 -4.188 -4.775
H -1.549 3.097 2.092
H 0.396 0.373 2.768
H 1.633 -2.194 4.323
C -1.477 2.184 1.500
H 0.657 2.057 1.627
H 1.121 3.235 -0.538
O 0.053 -4.271 -3.845
H -0.506 1.667 -1.824
C 0.175 3.315 -0.004
N -0.074 -2.957 -3.383
C 0.327 -0.435 0.696
C 0.003 0.776 0.063
H 0.632 -2.539 0.460
H 0.454 -3.799 -1.589
C 0.118 -1.628 -1.411
SMILES: CC(C)c1ccc(/C=N/O)cc1/C=N/O

29
C11H14N2O2
N 1.288 -0.027 -3.066
H -0.500 0.164 2.391
H 2.549 -0.484 0.487
C -1.745 0.877 0.828
N -4.158 2.149 -0.789
C 0.310 0.073 -0.891
O 2.389 -0.536 -3.760
H 2.442 -2.814 1.327
H 1.220 -0.808 3.201
H -2.525 1.179 1.504
H -0.944 0.794 -2.457
C -3.055 1.663 -1.223
C 1.972 -0.409 2.521
H -2.995 1.716 -2.303
C -0.855 0.660 -1.387
O -4.276 2.102 0.604
H 2.212 -0.918 -1.483
C 1.545 -2.317 0.957
H 1.378 -2.630 -0.073
H 0.695 -2.658 1.549
H -5.138 2.500 0.741
C 0.457 -0.119 0.495
C 1.683 -0.797 1.074
H 2.229 -0.234 -4.657
C 1.362 -0.340 -1.829
C -0.588 0.294 1.323
H 2.009 0.673 2.647
H 2.934 -0.821 2.823
C -1.894 1.069 -0.553
SMILES: CC(C)c1ccc(/C=N\O)cc1/C=N/O

29
C11H14N2O2
N 1.646 -1.861 -1.823
C 1.271 -0.642 -1.747
H 1.335 -3.539 -1.099
C -3.070 1.783 -1.334
H -2.578 1.561 1.212
C 1.533 -0.613 1.271
H 1.653 0.959 2.767
H 1.748 -0.005 -2.483
H 0.588 -2.509 1.725
C 0.337 -0.053 0.535
C -0.702 0.540 1.257
H -0.655 0.556 2.338
O 0.983 -2.670 -0.892
H 3.169 0.102 2.494
H -0.879 0.552 -2.582
H -3.786 2.152 -0.609
H 2.209 -1.046 0.536
C 2.282 0.502 2.002
H -3.003 1.806 -4.317
H 2.595 1.286 1.313
H 2.007 -2.146 2.717
N -3.456 2.015 -2.534
C -0.843 0.552 -1.506
C -1.879 1.138 -0.775
C 0.239 -0.052 -0.862
O -2.558 1.557 -3.504
H 0.482 -1.326 3.033
C -1.788 1.114 0.623
C 1.124 -1.717 2.243
SMILES: CC(C)c1ccc(/C=N\O)cc1/C=N\O

15
C5H6ClNO2
H 1.157 -0.993 -0.055
H -0.712 1.364 0.984
H -1.474 -2.763 1.228
C 0.136 1.585 0.338
C 0.235 -0.773 -0.591
C 1.371 1.403 1.102
H 0.062 2.632 0.048
H -0.839 0.866 -1.431
H 0.916 0.976 -1.582
C 0.103 0.701 -0.913
Cl 0.301 -1.714 -2.109
N 2.353 1.215 1.683
O -0.676 -2.484 0.762
C -0.944 -1.298 0.205
O -1.990 -0.717 0.330
SMILES: N#CCC[C@H](Cl)C(=O)O

25
C9H14OSi
C -0.617 1.063 1.161
C -0.241 1.754 2.307
O -1.891 1.159 0.664
H 2.293 -0.482 0.466
H 1.349 2.169 3.679
C -1.635 -1.873 -0.671
H -2.403 1.742 1.229
H -0.004 1.215 -2.646
H -1.080 -0.015 -3.313
C 1.057 1.632 2.787
C 0.274 0.241 0.462
H -1.664 1.086 -2.059
H -0.958 2.384 2.820
H -2.511 -1.331 -0.317
H -1.923 -2.452 -1.550
H 1.578 -2.376 -0.967
H 2.058 -0.998 -1.962
C 1.573 0.144 0.976
Si -0.251 -0.690 -1.083
H 0.952 -2.208 -2.604
C 1.225 -1.654 -1.704
C -0.802 0.513 -2.399
H -1.332 -2.573 0.108
C 1.971 0.825 2.123
H 2.981 0.725 2.492
SMILES: C[Si](C)(C)c1ccccc1O